## Conformers, computed (isolated molecules, atoms numbered as in the SMILES, hydrogens last, ±0.1 kcal/mol)

### CCc1cc2c(c(NC(=O)c3cccc(NN)c3)c1)OCCC2

conformer: shape | ΔE (kcal/mol)
1: C1-C2-C3-C4 106°; C6-C7-N8-C9 -178°; C7-N8-C9-O10 -2°; N8-C9-C11-C12 -20°; C14-C15-N16-N17 -25° | 0.00
2: C1-C2-C3-C4 -99°; C6-C7-N8-C9 175°; C7-N8-C9-O10 -2°; N8-C9-C11-C12 -24°; C14-C15-N16-N17 -26° | 0.00
3: C1-C2-C3-C4 98°; C6-C7-N8-C9 -177°; C7-N8-C9-O10 1°; N8-C9-C11-C12 -153°; C14-C15-N16-N17 -158° | 0.38
4: C1-C2-C3-C4 0°; C6-C7-N8-C9 -173°; C7-N8-C9-O10 0°; N8-C9-C11-C12 23°; C14-C15-N16-N17 25° | 0.82
5: C1-C2-C3-C4 92°; C6-C7-N8-C9 180°; C7-N8-C9-O10 -1°; N8-C9-C11-C12 -2°; C14-C15-N16-N17 24° | 0.93

### CCc1cc2c(cc1F)OCN[C@@H](S)C2

1: C1-C2-C3-C4 100°; N12-C13-S14-H27 -51° | 0.00
2: C1-C2-C3-C4 0°; N12-C13-S14-H27 -51° | 0.60
3: C1-C2-C3-C4 99°; N12-C13-S14-H27 68° | 1.09
4: C1-C2-C3-C4 102°; N12-C13-S14-H27 91° | 1.57
5: C1-C2-C3-C4 100°; N12-C13-S14-H27 55° | 2.07

### CCc1cc2c(cc1OC)[C@@H](C(F)(F)F)[C@@H](C)[C@@H](NOC)[C@H]2N

1: C1-C2-C3-C4 102°; C7-C8-O9-C10 -1°; C6-C11-C12-F13 169°; C16-C18-N19-O20 -168°; C18-N19-O20-C21 124°; hydrogen bond N19-H···N23 2.23 Å | 0.00
2: C1-C2-C3-C4 101°; C7-C8-O9-C10 0°; C6-C11-C12-F13 -72°; C16-C18-N19-O20 -55°; C18-N19-O20-C21 -122° | 0.46
3: C1-C2-C3-C4 100°; C7-C8-O9-C10 0°; C6-C11-C12-F13 -73°; C16-C18-N19-O20 -158°; C18-N19-O20-C21 -131° | 0.88
4: C1-C2-C3-C4 1°; C7-C8-O9-C10 -1°; C6-C11-C12-F13 49°; C16-C18-N19-O20 179°; C18-N19-O20-C21 127° | 1.32

### CCc1cc2c(cc1OC)[C@@H](C(F)(F)F)[C@H](C)[C@@H](NOC)[C@H]2N

1: C1-C2-C3-C4 102°; C7-C8-O9-C10 -1°; C6-C11-C12-F13 180°; C16-C18-N19-O20 -172°; C18-N19-O20-C21 119° | 0.00
2: C1-C2-C3-C4 -100°; C7-C8-O9-C10 -2°; C6-C11-C12-F13 -62°; C16-C18-N19-O20 -166°; C18-N19-O20-C21 -126° | 1.82
3: C1-C2-C3-C4 1°; C7-C8-O9-C10 -1°; C6-C11-C12-F13 177°; C16-C18-N19-O20 -164°; C18-N19-O20-C21 -130° | 3.01
4: C1-C2-C3-C4 101°; C7-C8-O9-C10 -1°; C6-C11-C12-F13 -61°; C16-C18-N19-O20 67°; C18-N19-O20-C21 -143°; hydrogen bond N23-H···O20 2.13 Å | 3.64

### CCc1cc2cc(N(C)C)ccc2cn1

1: C1-C2-C3-C4 112°; C6-C7-N8-C9 11° | 0.00
2: C1-C2-C3-C4 115°; C6-C7-N8-C9 -159° | 0.01
3: C1-C2-C3-C4 112°; C6-C7-N8-C9 136° | 0.04
4: C1-C2-C3-C4 111°; C6-C7-N8-C9 -2° | 0.05

### CCc1cc2ccoc2cc1[Si](C)(C)C

1: C1-C2-C3-C4 78°; C10-C11-Si12-C13 -6° | 0.00
2: C1-C2-C3-C4 100°; C10-C11-Si12-C13 157° | 1.49